A molecule relaxed and distorted, calculated positions (Å). Atoms in the order of the SMILES, hydrogens last

CC(=O)C/C=C\C1CCC1

Relaxed:
atom x y z
C1 0.517 0.395 2.717
C2 0.767 -1.087 2.624
O3 0.723 -1.814 3.592
C4 1.051 -1.635 1.235
C5 -0.250 -1.827 0.507
C6 -0.743 -1.047 -0.460
C7 -0.123 0.165 -1.055
C8 -0.153 0.328 -2.597
C9 -0.400 1.838 -2.393
C10 -0.902 1.507 -0.973
H11 -0.199 0.705 1.957
H12 1.451 0.925 2.520
H13 0.156 0.652 3.708
H14 1.703 -0.948 0.698
H15 1.559 -2.591 1.356
H16 -0.846 -2.666 0.846
H17 -1.716 -1.308 -0.868
H18 0.894 0.319 -0.693
H19 -1.036 -0.161 -3.009
H20 0.725 0.013 -3.157
H21 0.539 2.388 -2.359
H22 -1.083 2.341 -3.072
H23 -0.657 2.188 -0.160
H24 -1.977 1.319 -0.968

679.3 kJ/mol higher:
atom x y z
C1 0.554 0.425 2.617
C2 0.871 -1.099 2.669
O3 0.773 -1.782 3.601
C4 0.947 -1.629 1.183
C5 -0.264 -1.651 0.513
C6 -0.747 -1.270 -0.452
C7 -0.089 0.158 -1.106
C8 -0.128 0.284 -2.564
C9 -0.410 1.881 -2.421
C10 -0.957 1.489 -1.025
H11 -0.001 0.783 1.991
H12 1.514 0.927 2.490
H13 0.176 0.537 3.731
H14 1.683 -0.952 0.673
H15 1.557 -2.621 1.448
H16 -0.864 -2.688 0.813
H17 -1.755 -1.332 -0.804
H18 0.963 0.431 -0.649
H19 -1.095 -0.196 -3.047
H20 0.691 -0.164 -3.108
H21 0.462 2.288 -2.381
H22 -1.036 2.283 -3.002
H23 -0.724 2.286 -0.225
H24 -1.855 1.470 -1.101